## Calculated reaction enthalpies from bond strengths (isolated molecules, 298.15 K, bond dissociation enthalpies in kJ/mol, ±3 kJ/mol)

FC(F)(F)c1cccc(C2CCC2)c1 + CCl (chloromethane) → CC(F)(F)F + Clc1cccc(C2CCC2)c1; broken C-C in FC(F)(F)c1cccc(C2CCC2)c1 463.1, C-Cl in CCl (chloromethane) 349.7; formed C-C in CC(F)(F)F 430.4, C-Cl in Clc1cccc(C2CCC2)c1 405.9; ΔH 812.8 - 836.3 = -23.5 kJ/mol

Fc1cccc(Cl)c1 + [H][H] (hydrogen) → Fc1ccccc1 (fluorobenzene) + Cl (hydrogen chloride); broken C-Cl in Fc1cccc(Cl)c1 403.5, H-H in [H][H] (hydrogen) 435.4; formed C-H in Fc1ccccc1 (fluorobenzene) 472.6, Cl-H in Cl (hydrogen chloride) 431.1; ΔH 838.9 - 903.7 = -64.8 kJ/mol

N#CCc1cccc(Cc2ccccc2)c1 + Cl (hydrogen chloride) → N#CCCl + c1ccc(Cc2ccccc2)cc1 (benzylbenzene); broken C-C in N#CCc1cccc(Cc2ccccc2)c1 399.4, Cl-H in Cl (hydrogen chloride) 431.1; formed C-Cl in N#CCCl 297.3, C-H in c1ccc(Cc2ccccc2)cc1 (benzylbenzene) 470.3; ΔH 830.5 - 767.6 = 62.9 kJ/mol